## Computed bond lengths and angles (gas phase, atoms numbered as in the SMILES, hydrogens last)

### C=Cc1cc(C=O)ccn1

bond: length (Å)
- C1=C2: 1.335
- C2-C3: 1.469
- C3:C4: 1.393
- C4:C5: 1.390
- C5-C6: 1.484
- C6=O7: 1.208
- C5:C8: 1.387
- C8:C9: 1.393
- C9:N10: 1.328
- N10:C3: 1.346
- C1-H11: 1.080
- C1-H12: 1.080
- C2-H13: 1.083
- C4-H14: 1.081
- C6-H15: 1.104
- C8-H16: 1.082
- C9-H17: 1.082

angle: value (degrees)
- C1-C2-C3: 124.0
- C2-C3-C4: 119.9
- C2-C3-N10: 118.0
- C4-C3-N10: 122.1
- C3-C4-C5: 119.1
- C4-C5-C6: 120.9
- C4-C5-C8: 118.9
- C6-C5-C8: 120.2
- C5-C6-O7: 123.8
- C5-C8-C9: 118.1
- C8-C9-N10: 123.7
- C9-N10-C3: 118.2

### C=Cc1cc(OC(C)=O)ccn1

bond: length (Å)
- C1=C2: 1.335
- C2-C3: 1.470
- C3:C4: 1.395
- C4:C5: 1.383
- C5-O6: 1.384
- O6-C7: 1.369
- C7-C8: 1.497
- C7=O9: 1.196
- C5:C10: 1.384
- C10:C11: 1.392
- C11:N12: 1.330
- N12:C3: 1.341
- C1-H13: 1.080
- C1-H14: 1.080
- C2-H15: 1.083
- C4-H16: 1.080
- C8-H17: 1.088
- C8-H18: 1.088
- C8-H19: 1.084
- C10-H20: 1.078
- C11-H21: 1.082

angle: value (degrees)
- C1-C2-C3: 123.9
- C2-C3-C4: 119.5
- C2-C3-N12: 118.2
- C4-C3-N12: 122.3
- C3-C4-C5: 118.7
- C4-C5-O6: 117.0
- C4-C5-C10: 119.9
- O6-C5-C10: 123.0
- C5-O6-C7: 119.0
- O6-C7-C8: 109.6
- O6-C7-O9: 123.9
- C8-C7-O9: 126.5
- C5-C10-C11: 116.9
- C10-C11-N12: 124.6

### C=Cc1cc(S)ccn1

bond: length (Å)
- C1=C2: 1.335
- C2-C3: 1.470
- C3:C4: 1.394
- C4:C5: 1.392
- C5-S6: 1.755
- C5:C7: 1.391
- C7:C8: 1.390
- C8:N9: 1.330
- N9:C3: 1.342
- C1-H10: 1.080
- C1-H11: 1.080
- C2-H12: 1.083
- C4-H13: 1.082
- S6-H14: 1.336
- C7-H15: 1.080
- C8-H16: 1.083

angle: value (degrees)
- C1-C2-C3: 123.8
- C2-C3-C4: 119.4
- C2-C3-N9: 118.0
- C4-C3-N9: 122.6
- C3-C4-C5: 119.4
- C4-C5-S6: 118.4
- C4-C5-C7: 118.1
- S6-C5-C7: 123.5
- C5-C7-C8: 118.1
- C7-C8-N9: 124.5
- C8-N9-C3: 117.2

### C=Cc1cc(SC)ccn1

bond: length (Å)
- C1=C2: 1.335
- C2-C3: 1.470
- C3:C4: 1.390
- C4:C5: 1.397
- C5-S6: 1.750
- S6-C7: 1.796
- C5:C8: 1.391
- C8:C9: 1.394
- C9:N10: 1.327
- N10:C3: 1.345
- C1-H11: 1.080
- C1-H12: 1.080
- C2-H13: 1.083
- C4-H14: 1.083
- C7-H15: 1.087
- C7-H16: 1.087
- C7-H17: 1.087
- C8-H18: 1.079
- C9-H19: 1.083

angle: value (degrees)
- C1-C2-C3: 123.9
- C2-C3-C4: 119.5
- C2-C3-N10: 118.0
- C4-C3-N10: 122.6
- C3-C4-C5: 119.8
- C4-C5-S6: 117.2
- C4-C5-C8: 117.7
- S6-C5-C8: 125.1
- C5-S6-C7: 102.6
- C5-C8-C9: 118.1
- C8-C9-N10: 124.8
- C9-N10-C3: 117.0

### C=Cc1ccnc(C(F)(F)F)c1

bond: length (Å)
- C1=C2: 1.336
- C2-C3: 1.468
- C3:C4: 1.392
- C4:C5: 1.392
- C5:N6: 1.330
- N6:C7: 1.335
- C7-C8: 1.511
- C8-F9: 1.333
- C8-F10: 1.333
- C8-F11: 1.340
- C7:C12: 1.382
- C12:C3: 1.399
- C1-H13: 1.081
- C1-H14: 1.079
- C2-H15: 1.083
- C4-H16: 1.081
- C5-H17: 1.082
- C12-H18: 1.079

angle: value (degrees)
- C1-C2-C3: 125.7
- C2-C3-C4: 119.8
- C2-C3-C12: 123.2
- C4-C3-C12: 117.0
- C3-C4-C5: 119.7
- C4-C5-N6: 123.5
- C5-N6-C7: 116.4
- N6-C7-C8: 114.1
- N6-C7-C12: 124.9
- C8-C7-C12: 121.0
- C7-C8-F9: 111.5
- C7-C8-F10: 111.3
- C7-C8-F11: 111.5
- F9-C8-F10: 107.6

### C=Cc1ccnc(CC)c1

bond: length (Å)
- C1=C2: 1.336
- C2-C3: 1.468
- C3:C4: 1.396
- C4:C5: 1.385
- C5:N6: 1.337
- N6:C7: 1.338
- C7-C8: 1.502
- C8-C9: 1.527
- C7:C10: 1.394
- C10:C3: 1.393
- C1-H11: 1.080
- C1-H12: 1.081
- C2-H13: 1.084
- C4-H14: 1.080
- C5-H15: 1.083
- C8-H16: 1.090
- C8-H17: 1.090
- C9-H18: 1.090
- C9-H19: 1.088
- C9-H20: 1.089
- C10-H21: 1.083

angle: value (degrees)
- C1-C2-C3: 125.9
- C2-C3-C4: 123.6
- C2-C3-C10: 119.5
- C4-C3-C10: 116.9
- C3-C4-C5: 118.9
- C4-C5-N6: 124.2
- C5-N6-C7: 117.4
- N6-C7-C8: 116.3
- N6-C7-C10: 122.2
- C8-C7-C10: 121.5
- C7-C8-C9: 111.4
- C7-C10-C3: 120.4